Computed enthalpies of isomers (isolated molecules, 298.15 K):

**C9H8OS (±2 kJ/mol)**

isomer: relative enthalpy (kJ/mol)
Cc1ccc2cc(S)oc2c1: 0
O=CCC(=S)c1ccccc1: 52
C#Cc1cccc([S@](C)=O)c1: 216
C#CCc1ccc([C@H]2CO2)s1: 294

**C14H17F4NO3S2 (±1.4 kJ/mol)**

C#C[C@]1(OC(F)(F)F)CS[C@@H](CNC(C)=O)[C@H]2C[C@@H](SC)O[C@@]21F: 0
C#C[C@]1(OC(F)(F)F)CS[C@@H](CNC(C)=O)[C@H]2C[C@H](SC)O[C@]21F: 6
C#C[C@]1(OC(F)(F)F)CS[C@@H](CNC(C)=O)[C@H]2C[C@H](SC)O[C@@]21F: 7
C#C[C@]1(OC(F)(F)F)CS[C@H](CNC(C)=O)[C@@H]2C[C@H](SC)O[C@@]21F: 10

**C16H23N3O2S (±1.3 kJ/mol)**

O=S(=O)(N[C@]12CCC[C@]13CCCC[C@H]3CC2)c1ccnnc1: 0
O=S(=O)(N[C@]12CCC[C@]13CCCC[C@@H]3CC2)c1ccnnc1: 1
O=S(=O)(N[C@]12CCC[C@@]13CCCC[C@H]3CC2)c1ccnnc1: 36
O=S(=O)(N[C@]12CCC[C@@]13CCCC[C@@H]3CC2)c1ccnnc1: 156

**C7H15NOS (±0.8 kJ/mol)**

CN[C@]1(OC)CCC[C@@H]1S: 0
CN[C@]1(OC)CCC[C@H]1S: 6

**C10H14N4O7S2 (±1.4 kJ/mol)**

NS(=O)(=O)[C@H]1O[C@](C(=O)Nc2cscn2)([N+](=O)[O-])CC[C@@H]1CO: 0
NS(=O)(=O)[C@H]1O[C@](C(=O)Nc2cscn2)([N+](=O)[O-])CC[C@H]1CO: 4
NS(=O)(=O)[C@H]1O[C@@](C(=O)Nc2cscn2)([N+](=O)[O-])CC[C@@H]1CO: 5

**C13H21N4O2P (±4 kJ/mol)**

CP(C)N(C(=O)Nc1ccncn1)[C@H]1CCCC[C@@H]1O: 0
COC(=O)[C@]1(P(C)C)CCNc2c(N(C)C)ncnc21: 106
CP(C)[C@H]1CC[C@H]2CC[C@@H](NC(=O)c3nnno3)[C@H]2C1: 255

**C6H10ClN3O2S (±1 kJ/mol)**

NC[C@]1(Cl)C[C@H]1/C(=N/O)SC(N)=O: 0
NC[C@]1(Cl)C[C@@H]1/C(=N\O)SC(N)=O: 5
NC[C@]1(Cl)C[C@@H]1/C(=N/O)SC(N)=O: 5
NC[C@]1(Cl)C[C@H]1/C(=N\O)SC(N)=O: 12

**C12H16N4O (±1.1 kJ/mol)**

O=C(N[C@H]1C[C@@H]2CCC[C@@H]2N1)c1ccnnc1: 0
O=C(N[C@H]1C[C@H]2CCC[C@H]2N1)c1ccnnc1: 2
O=C(N[C@H]1C[C@@H]2CCC[C@H]2N1)c1ccnnc1: 39
O=C(N[C@H]1C[C@H]2CCC[C@@H]2N1)c1ccnnc1: 46